## Isomers, computed (gas phase, 298.15 K)

### C12H20N4O (±3 kJ/mol)

| isomer | enthalpy above the lowest of these (kJ/mol) |
| --- | --- |
| CN(C)C1(CC(=O)c2nc[nH]n2)CCCCC1 | 0 |
| C1C[C@H]2CCC[C@@H](OCCc3nnn[nH]3)[C@H]2C1 | 13 |
| CNc1nncc(CCC[C@H]2CCCOC2)n1 | 14 |
| CN(N)[C@H](CC(=O)n1ccnc1)C1CCCC1 | 19 |
| OC[C@H]1CN[C@@H](CCCc2cnc[nH]2)[C@H]2N[C@@H]12 | 26 |
| C[C@H](c1nnno1)[C@H]1CC[C@@H]2CCCC[C@H]2N1 | 42 |
| NC[C@H]1C[C@@H](CCCc2cncnn2)CCO1 | 42 |
| CC[C@](NO)(c1cccnn1)C1(N)CCCC1 | 160 |

### C5H9ClO2S (±0.8 kJ/mol)

| isomer | enthalpy above the lowest of these (kJ/mol) |
| --- | --- |
| CS(=O)(=O)C/C=C/CCl | 0 |
| CS(=O)(=O)C/C=C\CCl | 5 |

### C10H14Si (±2 kJ/mol)

| isomer | enthalpy above the lowest of these (kJ/mol) |
| --- | --- |
| C=C[SiH2]Cc1ccc(C)cc1 | 0 |
| C/C(=C/[SiH3])Cc1ccccc1 | 23 |
| CC/C=C/c1cccc([SiH3])c1 | 23 |
| [SiH3]C/C=C/Cc1ccccc1 | 31 |
| C=CC[C@H]([SiH3])c1ccccc1 | 43 |
| [SiH3][C@H]1CC[C@@H]1c1ccccc1 | 57 |

### C16H16O2 (±1.2 kJ/mol)

| isomer | enthalpy above the lowest of these (kJ/mol) |
| --- | --- |
| O=C1[C@H](Cc2ccccc2)CC[C@@H]1c1ccco1 | 0 |
| O=C1[C@H](Cc2ccccc2)CC[C@H]1c1ccco1 | 1 |

### C7H14O3S3 (±2 kJ/mol)

| isomer | enthalpy above the lowest of these (kJ/mol) |
| --- | --- |
| CS(=O)(=O)[C@]1(S)CC[C@](S)(CO)C1 | 0 |
| CO[C@]1(C)CSCS[C@@H]1S(C)(=O)=O | 65 |

### C7H12F3N (±0.9 kJ/mol)

| isomer | enthalpy above the lowest of these (kJ/mol) |
| --- | --- |
| N[C@H]1CCCC[C@@H]1C(F)(F)F | 0 |
| N[C@H]1CCCC[C@H]1C(F)(F)F | 2 |

### C13H15ClO (±3 kJ/mol)

| isomer | enthalpy above the lowest of these (kJ/mol) |
| --- | --- |
| OCC[C@H]1C[C@@H]1/C=C/c1ccc(Cl)cc1 | 0 |
| COC/C=C(\c1ccc(Cl)cc1)C1CC1 | 58 |

### C11H11F3 (±1 kJ/mol)

| isomer | enthalpy above the lowest of these (kJ/mol) |
| --- | --- |
| Cc1ccc([C@H]2C[C@@H]2C(F)(F)F)cc1 | 0 |
| Cc1ccc([C@H]2C[C@H]2C(F)(F)F)cc1 | 8 |